**Bonds broken and formed, computed (gas phase, 298.15 K, bond dissociation enthalpies in kJ/mol, machine-learned potential, ±2 kJ/mol)**

O=C(OCCl)c1cccc(S)c1 + water (O) -> O=C(OC(O)Cl)c1cccc(S)c1 + hydrogen ([H][H]): ΔH 43.5 kJ/mol
  broken: C-H in O=C(OCCl)c1cccc(S)c1 405.5, O-H in water (O) 496.4
  formed: C-O in O=C(OC(O)Cl)c1cccc(S)c1 423.0, H-H in hydrogen ([H][H]) 435.4